**Geometry (computed, isolated molecules, Å, at the energy minimum)**

23
C8H13NO
H -1.442 1.003 2.276
C -2.223 1.033 0.228
H -0.293 2.095 0.454
H -2.216 -1.369 2.164
H -0.329 -0.625 -1.062
H 0.783 -1.223 1.555
H 0.073 -1.006 3.154
C -0.063 -1.492 2.187
H -1.500 -1.560 0.584
C 1.875 -0.124 -2.318
H -0.039 -2.569 2.346
C -0.709 1.125 0.218
C -1.447 0.436 1.353
O 1.453 -1.214 -2.659
H -2.665 0.348 -0.482
C 1.189 0.749 -1.334
H 3.430 1.234 -2.464
H 1.626 1.711 -1.093
N 3.023 0.399 -2.837
C -1.373 -1.057 1.543
H -2.775 1.946 0.389
C 0.050 0.347 -0.762
H 3.572 -0.185 -3.439
SMILES: CC[C@@H]1C[C@@H]1/C=C/C(N)=O

23
C8H13NO
H -0.547 2.146 -2.393
H -1.139 -0.434 -2.285
O 2.470 -1.655 0.011
H 3.498 -0.326 2.677
C -1.853 1.162 -0.976
H 0.379 -1.540 -0.762
N 3.493 -0.938 1.886
H -0.760 0.280 1.461
C -1.348 -0.232 -1.241
H 1.323 0.207 2.499
C 2.413 -1.027 1.054
H -1.986 -2.344 -0.921
C 0.015 -0.283 0.954
H 0.082 2.100 -0.750
H -2.138 1.264 0.072
C 1.213 -0.319 1.559
C -0.378 -0.931 -0.299
H -1.211 3.228 -1.169
H -2.477 -1.182 0.394
H 4.362 -1.321 1.560
H -2.768 1.316 -1.552
C -1.819 -1.395 -0.437
C -0.825 2.224 -1.341
SMILES: CC[C@@H]1C[C@@H]1/C=C\C(N)=O

23
C8H13NO
C 0.178 1.233 2.209
C 0.071 -1.420 -1.805
O -1.700 0.196 -1.823
H -1.755 1.107 3.190
C -1.121 0.509 2.538
H 1.764 -1.461 -0.610
H -1.676 0.292 1.625
C 0.882 -0.886 -0.879
H -2.554 -1.046 -3.775
H -0.042 2.182 1.715
C -1.183 -0.802 -2.295
H -0.919 -0.437 3.041
H -1.263 -2.191 -3.829
H 1.403 -0.526 1.726
H 1.994 2.150 0.297
H 0.718 1.476 3.128
H 0.340 -2.378 -2.232
C 0.730 0.384 -0.170
N -1.759 -1.474 -3.336
H -0.089 1.011 -0.481
H 2.931 0.595 0.121
C 1.985 1.071 0.337
C 1.065 0.416 1.309
SMILES: CC[C@@H]1C[C@H]1/C=C\C(N)=O

13
C2H7NO2Si
H 2.023 -0.925 0.245
H 0.327 -0.625 -2.265
C 1.057 -1.428 0.286
H 1.203 -2.475 0.025
H 0.600 1.723 -0.480
Si -0.152 -0.625 -0.869
O -2.028 1.381 1.175
H -1.097 1.690 -1.049
O 0.031 1.362 1.858
H 0.696 -1.376 1.312
H -1.481 -1.256 -0.801
N -0.823 1.344 0.982
C -0.356 1.209 -0.418
SMILES: C[SiH2]C[N+](=O)[O-]